# Calculated conformers of C=C(C)/C=C/c1ccco1 (isolated molecules, atoms numbered as in the SMILES, hydrogens last, ±0.004 eV)

| conformer | shape | ΔE (eV) |
| --- | --- | --- |
| 1 | C1-C2-C4-C5 -180°; C4-C5-C6-C7 180° | 0.000 |
| 2 | C1-C2-C4-C5 180°; C4-C5-C6-C7 0° | 0.050 |
| 3 | C1-C2-C4-C5 34°; C4-C5-C6-C7 -178° | 0.136 |
| 4 | C1-C2-C4-C5 -33°; C4-C5-C6-C7 -8° | 0.191 |